# Computed electron affinities of radicals (gas phase, 298.15 K, ±0.6 kcal/mol)

{"radical": "CC(C)c1cc2ccnnc2nc1C[N]C1CCCCC1", "anion": "CC(C)c1cc2ccnnc2nc1C[N-]C1CCCCC1", "electron_affinity_kcal_per_mol": 36.7}
{"radical": "[C]#CCOC(=O)OCN(C)C", "anion": "[C-]#CCOC(=O)OCN(C)C", "electron_affinity_kcal_per_mol": 78.0}